Bonds broken and formed, computed (isolated molecules, 298.15 K, bond dissociation enthalpies in kJ/mol, ±2 kJ/mol):

CP(C)c1cc(CC(=O)O)n[nH]1 + N (ammonia) → NC(=O)O + Cc1cc(P(C)C)[nH]n1: ΔH -27.6 kJ/mol
  broken: C-C in CP(C)c1cc(CC(=O)O)n[nH]1 344.4, N-H in N (ammonia) 448.6
  formed: C-N in NC(=O)O 435.2, C-H in Cc1cc(P(C)C)[nH]n1 385.4

CP(C)c1ccn[nH]1 + CCl (chloromethane) → C (methane) + CP(C)c1cc(Cl)n[nH]1: ΔH -15.4 kJ/mol
  broken: H-C in CP(C)c1ccn[nH]1 489.5, C-Cl in CCl (chloromethane) 349.7
  formed: H-C in C (methane) 438.0, C-Cl in CP(C)c1cc(Cl)n[nH]1 416.6

CS(=O)(=O)c1cc(C#N)[nH]n1 + F (hydrogen fluoride) → CS(=O)(=O)c1cc(F)[nH]n1 + C#N (hydrogen cyanide): ΔH 78.6 kJ/mol
  broken: C-C in CS(=O)(=O)c1cc(C#N)[nH]n1 571.2, F-H in F (hydrogen fluoride) 570.3
  formed: C-F in CS(=O)(=O)c1cc(F)[nH]n1 534.6, C-H in C#N (hydrogen cyanide) 528.3